Bond dissociation enthalpies of O=CC1CCC(Cc2ccccc2)CC1, computed (gas phase, 298.15 K, machine-learned potential, ±0.6 kcal/mol)

{"bond": "C-C", "radicals_formed": "formyl radical, [CH]=O + [CH]1CCC(Cc2ccccc2)CC1", "bond_dissociation_enthalpy_kcal_per_mol": 83.0}
{"bond": "C-C", "radicals_formed": "O=CC1CC[CH]CC1 + benzyl radical, [CH2]c1ccccc1", "bond_dissociation_enthalpy_kcal_per_mol": 77.6}
{"bond": "C-C", "radicals_formed": "[CH2]C1CCC(C=O)CC1 + phenyl radical, [c]1ccccc1", "bond_dissociation_enthalpy_kcal_per_mol": 103.4}
{"bond": "C-H", "radicals_formed": "O=[C]C1CCC(Cc2ccccc2)CC1 + hydrogen atom, [H]", "bond_dissociation_enthalpy_kcal_per_mol": 89.2}
{"bond": "C-H", "radicals_formed": "O=C[C]1CCC(Cc2ccccc2)CC1 + hydrogen atom, [H]", "bond_dissociation_enthalpy_kcal_per_mol": 86.7}
{"bond": "C-H", "radicals_formed": "O=CC1[CH]CC(Cc2ccccc2)CC1 + hydrogen atom, [H]", "bond_dissociation_enthalpy_kcal_per_mol": 99.3}
{"bond": "C-H", "radicals_formed": "O=CC1C[CH]C(Cc2ccccc2)CC1 + hydrogen atom, [H]", "bond_dissociation_enthalpy_kcal_per_mol": 99.4}
{"bond": "C-H", "radicals_formed": "O=CC1CC[C](Cc2ccccc2)CC1 + hydrogen atom, [H]", "bond_dissociation_enthalpy_kcal_per_mol": 97.9}
{"bond": "C-H", "radicals_formed": "O=CC1CCC([CH]c2ccccc2)CC1 + hydrogen atom, [H]", "bond_dissociation_enthalpy_kcal_per_mol": 89.6}
{"bond": "C-H", "radicals_formed": "O=CC1CCC(Cc2[c]cccc2)CC1 + hydrogen atom, [H]", "bond_dissociation_enthalpy_kcal_per_mol": 112.5}
{"bond": "C-H", "radicals_formed": "O=CC1CCC(Cc2c[c]ccc2)CC1 + hydrogen atom, [H]", "bond_dissociation_enthalpy_kcal_per_mol": 112.6}
{"bond": "C-H", "radicals_formed": "O=CC1CCC(Cc2cc[c]cc2)CC1 + hydrogen atom, [H]", "bond_dissociation_enthalpy_kcal_per_mol": 113.0}